Bond dissociation enthalpies (computed, isolated molecules, 298.15 K, some bonds left out, ±0.02 eV)

**O=C(OCC1CC1)C(O)C1CC1**

{"bond": "C-O", "radicals_formed": "O=[C]C(O)C1CC1 + [O]CC1CC1", "bond_dissociation_enthalpy_ev": 4.430}
{"bond": "C-C", "radicals_formed": "[CH2]OC(=O)C(O)C1CC1 + [CH]1CC1", "bond_dissociation_enthalpy_ev": 4.326}
{"bond": "C-C", "radicals_formed": "O=[C]OCC1CC1 + O[CH]C1CC1", "bond_dissociation_enthalpy_ev": 3.874}
{"bond": "C-O", "radicals_formed": "O=C([CH]C1CC1)OCC1CC1 + hydroxyl radical ([OH])", "bond_dissociation_enthalpy_ev": 3.791}
{"bond": "C-C", "radicals_formed": "O=C([CH]O)OCC1CC1 + [CH]1CC1", "bond_dissociation_enthalpy_ev": 3.704}
{"bond": "C-H", "radicals_formed": "O=C(O[CH]C1CC1)C(O)C1CC1 + hydrogen atom ([H])", "bond_dissociation_enthalpy_ev": 4.217}
{"bond": "C-H", "radicals_formed": "O=C(OC[C]1CC1)C(O)C1CC1 + hydrogen atom ([H])", "bond_dissociation_enthalpy_ev": 4.670}
{"bond": "C-H", "radicals_formed": "O=C(OCC1[CH]C1)C(O)C1CC1 + hydrogen atom ([H])", "bond_dissociation_enthalpy_ev": 4.727}
{"bond": "C-H", "radicals_formed": "O=C(OCC1CC1)[C](O)C1CC1 + hydrogen atom ([H])", "bond_dissociation_enthalpy_ev": 3.550}
{"bond": "O-H", "radicals_formed": "[O]C(C(=O)OCC1CC1)C1CC1 + hydrogen atom ([H])", "bond_dissociation_enthalpy_ev": 4.805}
{"bond": "C-H", "radicals_formed": "O=C(OCC1CC1)C(O)[C]1CC1 + hydrogen atom ([H])", "bond_dissociation_enthalpy_ev": 4.697}
{"bond": "C-H", "radicals_formed": "O=C(OCC1CC1)C(O)C1[CH]C1 + hydrogen atom ([H])", "bond_dissociation_enthalpy_ev": 4.727}

**O=C(OCC1CC1)C(O)CO**

{"bond": "C-O", "radicals_formed": "O=[C]C(O)CO + [O]CC1CC1", "bond_dissociation_enthalpy_ev": 4.450}
{"bond": "C-O", "radicals_formed": "[O]C(=O)C(O)CO + [CH2]C1CC1", "bond_dissociation_enthalpy_ev": 3.945}
{"bond": "C-C", "radicals_formed": "[CH2]OC(=O)C(O)CO + [CH]1CC1", "bond_dissociation_enthalpy_ev": 4.338}
{"bond": "C-C", "radicals_formed": "O=[C]OCC1CC1 + O[CH]CO", "bond_dissociation_enthalpy_ev": 3.913}
{"bond": "C-O", "radicals_formed": "O=C([CH]CO)OCC1CC1 + hydroxyl radical ([OH])", "bond_dissociation_enthalpy_ev": 3.999}
{"bond": "C-C", "radicals_formed": "O=C([CH]O)OCC1CC1 + [CH2]O", "bond_dissociation_enthalpy_ev": 3.252}
{"bond": "C-O", "radicals_formed": "[CH2]C(O)C(=O)OCC1CC1 + hydroxyl radical ([OH])", "bond_dissociation_enthalpy_ev": 4.213}
{"bond": "C-H", "radicals_formed": "O=C(O[CH]C1CC1)C(O)CO + hydrogen atom ([H])", "bond_dissociation_enthalpy_ev": 4.320}
{"bond": "C-H", "radicals_formed": "O=C(OC[C]1CC1)C(O)CO + hydrogen atom ([H])", "bond_dissociation_enthalpy_ev": 4.703}
{"bond": "C-H", "radicals_formed": "O=C(OCC1[CH]C1)C(O)CO + hydrogen atom ([H])", "bond_dissociation_enthalpy_ev": 4.776}
{"bond": "C-H", "radicals_formed": "O=C(OCC1CC1)[C](O)CO + hydrogen atom ([H])", "bond_dissociation_enthalpy_ev": 3.751}
{"bond": "O-H", "radicals_formed": "[O]C(CO)C(=O)OCC1CC1 + hydrogen atom ([H])", "bond_dissociation_enthalpy_ev": 4.836}
{"bond": "C-H", "radicals_formed": "O=C(OCC1CC1)C(O)[CH]O + hydrogen atom ([H])", "bond_dissociation_enthalpy_ev": 4.155}
{"bond": "O-H", "radicals_formed": "[O]CC(O)C(=O)OCC1CC1 + hydrogen atom ([H])", "bond_dissociation_enthalpy_ev": 4.723}

**O=C(OCC1CC1)C(O)Cc1ccccc1**

{"bond": "C-O", "radicals_formed": "O=[C]C(O)Cc1ccccc1 + [O]CC1CC1", "bond_dissociation_enthalpy_ev": 4.451}
{"bond": "C-O", "radicals_formed": "[O]C(=O)C(O)Cc1ccccc1 + [CH2]C1CC1", "bond_dissociation_enthalpy_ev": 3.905}
{"bond": "C-C", "radicals_formed": "[CH2]OC(=O)C(O)Cc1ccccc1 + [CH]1CC1", "bond_dissociation_enthalpy_ev": 4.344}
{"bond": "C-C", "radicals_formed": "O=[C]OCC1CC1 + O[CH]Cc1ccccc1", "bond_dissociation_enthalpy_ev": 3.946}
{"bond": "C-O", "radicals_formed": "O=C([CH]Cc1ccccc1)OCC1CC1 + hydroxyl radical ([OH])", "bond_dissociation_enthalpy_ev": 3.974}
{"bond": "C-C", "radicals_formed": "O=C([CH]O)OCC1CC1 + benzyl radical ([CH2]c1ccccc1)", "bond_dissociation_enthalpy_ev": 2.835}
{"bond": "C-C", "radicals_formed": "[CH2]C(O)C(=O)OCC1CC1 + phenyl radical ([c]1ccccc1)", "bond_dissociation_enthalpy_ev": 4.561}
{"bond": "C-H", "radicals_formed": "O=C(O[CH]C1CC1)C(O)Cc1ccccc1 + hydrogen atom ([H])", "bond_dissociation_enthalpy_ev": 4.205}
{"bond": "C-H", "radicals_formed": "O=C(OC[C]1CC1)C(O)Cc1ccccc1 + hydrogen atom ([H])", "bond_dissociation_enthalpy_ev": 4.650}
{"bond": "C-H", "radicals_formed": "O=C(OCC1[CH]C1)C(O)Cc1ccccc1 + hydrogen atom ([H])", "bond_dissociation_enthalpy_ev": 4.738}
{"bond": "C-H", "radicals_formed": "O=C(OCC1CC1)[C](O)Cc1ccccc1 + hydrogen atom ([H])", "bond_dissociation_enthalpy_ev": 3.642}
{"bond": "O-H", "radicals_formed": "[O]C(Cc1ccccc1)C(=O)OCC1CC1 + hydrogen atom ([H])", "bond_dissociation_enthalpy_ev": 4.763}
{"bond": "C-H", "radicals_formed": "O=C(OCC1CC1)C(O)[CH]c1ccccc1 + hydrogen atom ([H])", "bond_dissociation_enthalpy_ev": 4.071}
{"bond": "C-H", "radicals_formed": "O=C(OCC1CC1)C(O)Cc1[c]cccc1 + hydrogen atom ([H])", "bond_dissociation_enthalpy_ev": 4.876}
{"bond": "C-H", "radicals_formed": "O=C(OCC1CC1)C(O)Cc1c[c]ccc1 + hydrogen atom ([H])", "bond_dissociation_enthalpy_ev": 4.873}
{"bond": "C-H", "radicals_formed": "O=C(OCC1CC1)C(O)Cc1cc[c]cc1 + hydrogen atom ([H])", "bond_dissociation_enthalpy_ev": 4.876}